# Conformers (calculated, isolated molecules, atoms numbered as in the SMILES, hydrogens last, ±0.4 kJ/mol)

## C[Si](C)(CN)c1ncno1

conformer	shape	relative energy (kJ/mol)
1	C1-Si2-C4-N5 -173°; Si2-C4-N5-H19 68°; C1-Si2-C6-N7 125°	0.0
2	C1-Si2-C4-N5 54°; Si2-C4-N5-H19 68°; C1-Si2-C6-N7 77°	4.1
3	C1-Si2-C4-N5 69°; Si2-C4-N5-H19 71°; C1-Si2-C6-N7 39°	6.7
4	C1-Si2-C4-N5 71°; Si2-C4-N5-H19 71°; C1-Si2-C6-N7 167°	6.9
5	C1-Si2-C4-N5 -57°; Si2-C4-N5-H19 71°; C1-Si2-C6-N7 42°	7.4

## C[Si](C)(C/N=C\c1cc(Cl)c(S)cn1)c1cnc(Cl)cn1

conformer	shape	relative energy (kJ/mol)
1	C1-Si2-C4-N5 -179°; Si2-C4-N5-C6 93°; N5-C6-C7-C8 -159°; C9-C11-S12-H32 9°; C1-Si2-C15-C16 -149°	0.0
2	C1-Si2-C4-N5 -58°; Si2-C4-N5-C6 -92°; N5-C6-C7-C8 161°; C9-C11-S12-H32 -3°; C1-Si2-C15-C16 28°	0.0
3	C1-Si2-C4-N5 140°; Si2-C4-N5-C6 78°; N5-C6-C7-C8 56°; C9-C11-S12-H32 -172°; C1-Si2-C15-C16 -116°	7.1
4	C1-Si2-C4-N5 177°; Si2-C4-N5-C6 96°; N5-C6-C7-C8 47°; C9-C11-S12-H32 13°; C1-Si2-C15-C16 42°	10.7
5	C1-Si2-C4-N5 85°; Si2-C4-N5-C6 100°; N5-C6-C7-C8 159°; C9-C11-S12-H32 -2°; C1-Si2-C15-C16 -178°	12.0

## C[Si](C)(C/N=N/[C@@H]1CNc2ccncc21)Cc1nnsc1[N+](=O)[O-]

conformer	shape	relative energy (kJ/mol)
1	C1-Si2-C4-N5 -178°; Si2-C4-N5-N6 95°; N5-N6-C7-C8 95°; C1-Si2-C16-C17 -159°; Si2-C16-C17-N18 -82°	0.0
2	C1-Si2-C4-N5 -36°; Si2-C4-N5-N6 100°; N5-N6-C7-C8 168°; C1-Si2-C16-C17 69°; Si2-C16-C17-N18 86°	1.0
3	C1-Si2-C4-N5 173°; Si2-C4-N5-N6 -98°; N5-N6-C7-C8 -77°; C1-Si2-C16-C17 -78°; Si2-C16-C17-N18 24°	2.6
4	C1-Si2-C4-N5 74°; Si2-C4-N5-N6 115°; N5-N6-C7-C8 -137°; C1-Si2-C16-C17 -174°; Si2-C16-C17-N18 1°	3.7
5	C1-Si2-C4-N5 156°; Si2-C4-N5-N6 99°; N5-N6-C7-C8 161°; C1-Si2-C16-C17 -66°; Si2-C16-C17-N18 -3°	6.0

## C[Si](C)(C/N=N/c1nnns1)[C@@]1(C(=O)O)C[C@@H](Br)O1

conformer	shape	relative energy (kJ/mol)
1	C1-Si2-C4-N5 -68°; Si2-C4-N5-N6 -97°; N5-N6-C7-N8 175°; C1-Si2-C12-C13 168°; Si2-C12-C13-O14 35°	0.0
2	C1-Si2-C4-N5 61°; Si2-C4-N5-N6 109°; N5-N6-C7-N8 -171°; C1-Si2-C12-C13 -58°; Si2-C12-C13-O14 58°; hydrogen bond O15-H···O19 1.98 Å	1.3
3	C1-Si2-C4-N5 -179°; Si2-C4-N5-N6 117°; N5-N6-C7-N8 51°; C1-Si2-C12-C13 157°; Si2-C12-C13-O14 -115°; hydrogen bond O15-H···N8 1.94 Å	5.6
4	C1-Si2-C4-N5 -180°; Si2-C4-N5-N6 116°; N5-N6-C7-N8 49°; C1-Si2-C12-C13 50°; Si2-C12-C13-O14 62°; hydrogen bond O15-H···O19 1.94 Å	11.2
5	C1-Si2-C4-N5 -91°; Si2-C4-N5-N6 96°; N5-N6-C7-N8 -48°; C1-Si2-C12-C13 164°; Si2-C12-C13-O14 36°	17.3